## Computed conformers (isolated molecules, atoms numbered as in the SMILES, hydrogens last, ±0.4 kJ/mol)

### NC(=O)[C@H]1CCCN[C@]1(O)OC(F)(F)F

conformer	shape	ΔE (kJ/mol)
1	H16-N1-C2-O3 175°; N1-C2-C4-C5 22°; N8-C9-O10-H26 85°; N8-C9-O11-C12 79°; C9-O11-C12-F13 81°; C2 on C4 axial; O10 on C9 equatorial; O11 on C9 axial; hydrogen bond O10-H···O3 1.74 Å	0.00
2	H16-N1-C2-O3 175°; N1-C2-C4-C5 22°; N8-C9-O10-H26 87°; N8-C9-O11-C12 155°; C9-O11-C12-F13 165°; C2 on C4 axial; O10 on C9 equatorial; O11 on C9 axial; hydrogen bond O10-H···O3 1.73 Å	1.08
3	H16-N1-C2-O3 -164°; N1-C2-C4-C5 96°; N8-C9-O10-H26 163°; N8-C9-O11-C12 -78°; C9-O11-C12-F13 44°; C2 on C4 equatorial; O10 on C9 axial; O11 on C9 equatorial; hydrogen bond O10-H···O3 1.79 Å	8.73
4	H16-N1-C2-O3 -7°; N1-C2-C4-C5 110°; N8-C9-O10-H26 168°; N8-C9-O11-C12 79°; C9-O11-C12-F13 80°; hydrogen bond O10-H···O3 1.89 Å	12.55
5	H16-N1-C2-O3 -2°; N1-C2-C4-C5 169°; N8-C9-O10-H26 35°; N8-C9-O11-C12 -175°; C9-O11-C12-F13 -36°; C2 on C4 axial; O10 on C9 equatorial; O11 on C9 axial; hydrogen bond N1-H···O10 2.27 Å	17.66

### NC(=O)[C@H]1CCCN[C@@]1(O)OC(F)(F)F

conformer	shape	ΔE (kJ/mol)
1	H16-N1-C2-O3 -11°; N1-C2-C4-C5 179°; N8-C9-O10-H26 50°; N8-C9-O11-C12 -50°; C9-O11-C12-F13 83°; C2 on C4 equatorial; O10 on C9 equatorial; O11 on C9 axial; hydrogen bond N1-H···O10 2.06 Å	0.00
2	H16-N1-C2-O3 10°; N1-C2-C4-C5 -88°; N8-C9-O10-H26 -176°; N8-C9-O11-C12 -83°; C9-O11-C12-F13 -76°; C2 on C4 axial; O10 on C9 axial; O11 on C9 equatorial; hydrogen bond N1-H···N8 2.15 Å	5.55
3	H16-N1-C2-O3 8°; N1-C2-C4-C5 -81°; N8-C9-O10-H26 47°; N8-C9-O11-C12 -53°; C9-O11-C12-F13 -157°; C2 on C4 equatorial; O10 on C9 equatorial; O11 on C9 axial; hydrogen bond N1-H···O11 2.06 Å	6.33
4	H16-N1-C2-O3 -178°; N1-C2-C4-C5 -98°; N8-C9-O10-H26 -179°; N8-C9-O11-C12 171°; C9-O11-C12-F13 162°; C2 on C4 axial; O10 on C9 axial; O11 on C9 equatorial; hydrogen bond N1-H···N8 2.13 Å	7.87
5	H16-N1-C2-O3 10°; N1-C2-C4-C5 -89°; N8-C9-O10-H26 57°; N8-C9-O11-C12 -46°; C9-O11-C12-F13 -40°; C2 on C4 axial; O10 on C9 axial; O11 on C9 equatorial; hydrogen bond N1-H···N8 2.14 Å	12.50

### N#Cc1ccc(NC(=O)O)cc1

conformer	shape	ΔE (kJ/mol)
1	C5-C6-N7-C8 180°; C6-N7-C8-O9 0°; N7-C8-O10-H16 180°	0.00
2	C5-C6-N7-C8 1°; C6-N7-C8-O9 -180°; N7-C8-O10-H16 -180°	11.41